# Calculated vibrations (isolated molecules, harmonic)

## C=CCCOC(=S)CC(C)=O, C8H12O2S

Vibrational wavenumbers, cm⁻¹: 28, 36, 48, 56, 74, 121, 137, 189, 219, 265, 326, 367, 409, 430, 464, 507, 572, 634, 676, 772, 800, 863, 866, 913, 948, 987, 1015, 1019, 1027, 1049, 1089, 1161, 1177, 1223, 1246, 1258, 1277, 1297, 1324, 1350, 1367, 1396, 1410, 1455, 1458, 1472, 1483, 1486, 1509, 1697, 1779, 3042, 3045, 3057, 3072, 3097, 3112, 3115, 3135, 3141, 3150, 3164, 3239
Zero-point energy: 5.090 eV
Entropy at 298.15 K (vibrations below 60 cm^-1 counted as 60): 480.4 J/(mol K)
Rotational constants (GHz): 0.974, 0.797, 0.508

## C=CCCOC(=S)CC1CC1, C9H14OS

Vibrational wavenumbers, cm⁻¹: 23, 44, 51, 62, 80, 130, 183, 212, 273, 322, 340, 370, 410, 449, 552, 628, 665, 764, 780, 814, 846, 868, 880, 927, 939, 960, 986, 1004, 1016, 1040, 1052, 1074, 1078, 1134, 1144, 1175, 1202, 1222, 1235, 1253, 1260, 1277, 1313, 1324, 1349, 1366, 1410, 1423, 1459, 1473, 1479, 1481, 1509, 1519, 1699, 3038, 3046, 3055, 3091, 3109, 3123, 3140, 3142, 3147, 3149, 3177, 3229, 3238, 3242
Zero-point energy: 5.794 eV
Entropy at 298.15 K (vibrations below 60 cm^-1 counted as 60): 470.3 J/(mol K)
Rotational constants (GHz): 1.070, 0.650, 0.448